# Deprotonation enthalpies (computed, isolated molecules, 298.15 K, ±0.5 kcal/mol)

## O=[N+]([O-])CCCl

ion formed	atom	deprotonation enthalpy (kcal/mol)
O=[N+]([O-])[CH-]CCl	C	347.7

## N#CC1OC1CCO

ion formed	atom	deprotonation enthalpy (kcal/mol)
N#CC1OC1CC[O-]	O	362.0
N#C[C-]1OC1CCO	C	363.1

## CCc1cc(CO)on1

ion formed	atom	deprotonation enthalpy (kcal/mol)
CCc1cc(C[O-])on1	O	363.3